## Bond dissociation enthalpies (computed, isolated molecules, 298.15 K, machine-learned potential, ±0.02 eV)

### C=C(C)COC(=O)CC(=O)O

| bond | radicals formed | bond dissociation enthalpy (eV) |
| --- | --- | --- |
| C-C | C=[C]COC(=O)CC(=O)O + [CH3] | 4.418 |
| C-C | C=[C]C + [CH2]OC(=O)CC(=O)O | 4.293 |
| C-O | [CH2]C(=C)C + [O]C(=O)CC(=O)O | 3.388 |
| C-O | C=C(C)C[O] + O=[C]CC(=O)O | 4.380 |
| C-C | C=C(C)CO[C]=O + [CH2]C(=O)O | 3.789 |
| C-C | [CH2]C(=O)OCC(=C)C + O=[C]O | 3.773 |
| C-O | C=C(C)COC(=O)C[C]=O + [OH] | 4.752 |
| C-H | [CH]=C(C)COC(=O)CC(=O)O + [H] | 4.892 |
| C-H | [CH2]C(=C)COC(=O)CC(=O)O + [H] | 3.873 |
| C-H | C=C(C)[CH]OC(=O)CC(=O)O + [H] | 3.739 |
| C-H | C=C(C)COC(=O)[CH]C(=O)O + [H] | 4.038 |
| O-H | C=C(C)COC(=O)CC([O])=O + [H] | 4.807 |

### C=C(C)COC(=O)CCO

| bond | radicals formed | bond dissociation enthalpy (eV) |
| --- | --- | --- |
| C-C | C=[C]COC(=O)CCO + [CH3] | 4.405 |
| C-C | C=[C]C + [CH2]OC(=O)CCO | 4.250 |
| C-O | [CH2]C(=C)C + [O]C(=O)CCO | 3.360 |
| C-O | C=C(C)C[O] + O=[C]CCO | 4.385 |
| C-C | C=C(C)CO[C]=O + [CH2]CO | 4.157 |
| C-C | [CH2]C(=O)OCC(=C)C + [CH2]O | 3.705 |
| C-O | [CH2]CC(=O)OCC(=C)C + [OH] | 4.183 |
| C-H | [CH]=C(C)COC(=O)CCO + [H] | 4.878 |
| C-H | [CH2]C(=C)COC(=O)CCO + [H] | 3.885 |
| C-H | C=C(C)[CH]OC(=O)CCO + [H] | 3.704 |
| C-H | C=C(C)COC(=O)[CH]CO + [H] | 4.175 |
| C-H | C=C(C)COC(=O)C[CH]O + [H] | 4.112 |
| O-H | C=C(C)COC(=O)CC[O] + [H] | 4.674 |

### C=CCC(=O)OCB(O)O

| bond | radicals formed | bond dissociation enthalpy (eV) |
| --- | --- | --- |
| C-C | [CH]=C + [CH2]C(=O)OCB(O)O | 4.177 |
| C-C | [CH2]C=C + O=[C]OCB(O)O | 3.450 |
| C-O | C=CC[C]=O + [O]CB(O)O | 4.221 |
| C-O | C=CCC([O])=O + [CH2]B(O)O | 3.666 |
| C-B | [CH2]OC(=O)CC=C + O[B]O | 4.456 |
| B-O | C=CCC(=O)OC[B]O + [OH] | 6.537 |
| C-H | [CH]=CCC(=O)OCB(O)O + [H] | 4.834 |
| C-H | C=[C]CC(=O)OCB(O)O + [H] | 4.734 |
| C-H | C=C[CH]C(=O)OCB(O)O + [H] | 3.524 |
| C-H | C=CCC(=O)O[CH]B(O)O + [H] | 4.031 |
| O-H | C=CCC(=O)OCB([O])O + [H] | 5.063 |

### C=CCC(=O)OCC

| bond | radicals formed | bond dissociation enthalpy (eV) |
| --- | --- | --- |
| C-C | [CH]=C + [CH2]C(=O)OCC | 4.174 |
| C-C | [CH2]C=C + CCO[C]=O | 3.384 |
| C-O | C=CC[C]=O + CC[O] | 4.337 |
| C-O | C=CCC([O])=O + [CH2]C | 3.892 |
| C-C | [CH2]OC(=O)CC=C + [CH3] | 3.918 |
| C-H | [CH]=CCC(=O)OCC + [H] | 4.824 |
| C-H | C=[C]CC(=O)OCC + [H] | 4.731 |
| C-H | C=C[CH]C(=O)OCC + [H] | 3.598 |
| C-H | C=CCC(=O)O[CH]C + [H] | 4.246 |
| C-H | [CH2]COC(=O)CC=C + [H] | 4.463 |

### C=CCC(=O)OCC(=O)O

| bond | radicals formed | bond dissociation enthalpy (eV) |
| --- | --- | --- |
| C-C | [CH]=C + [CH2]C(=O)OCC(=O)O | 4.190 |
| C-C | [CH2]C=C + O=[C]OCC(=O)O | 3.488 |
| C-O | C=CC[C]=O + [O]CC(=O)O | 4.384 |
| C-O | C=CCC([O])=O + [CH2]C(=O)O | 3.611 |
| C-C | [CH2]OC(=O)CC=C + O=[C]O | 3.906 |
| C-O | C=CCC(=O)OC[C]=O + [OH] | 4.741 |
| C-H | [CH]=CCC(=O)OCC(=O)O + [H] | 4.826 |
| C-H | C=[C]CC(=O)OCC(=O)O + [H] | 4.725 |
| C-H | C=C[CH]C(=O)OCC(=O)O + [H] | 3.611 |
| C-H | C=CCC(=O)O[CH]C(=O)O + [H] | 4.038 |
| O-H | C=CCC(=O)OCC([O])=O + [H] | 4.833 |

### C=CCC(=O)OCC(=O)OC

| bond | radicals formed | bond dissociation enthalpy (eV) |
| --- | --- | --- |
| C-C | [CH]=C + [CH2]C(=O)OCC(=O)OC | 4.192 |
| C-C | [CH2]C=C + COC(=O)CO[C]=O | 3.480 |
| C-O | C=CC[C]=O + COC(=O)C[O] | 4.419 |
| C-O | C=CCC([O])=O + [CH2]C(=O)OC | 3.627 |
| C-C | [CH2]OC(=O)CC=C + CO[C]=O | 3.958 |
| C-O | C=CCC(=O)OC[C]=O + C[O] | 4.363 |
| C-O | C=CCC(=O)OCC([O])=O + [CH3] | 3.896 |
| C-H | [CH]=CCC(=O)OCC(=O)OC + [H] | 4.826 |
| C-H | C=[C]CC(=O)OCC(=O)OC + [H] | 4.720 |
| C-H | C=C[CH]C(=O)OCC(=O)OC + [H] | 3.550 |
| C-H | C=CCC(=O)O[CH]C(=O)OC + [H] | 4.053 |
| C-H | [CH2]OC(=O)COC(=O)CC=C + [H] | 4.335 |